Calculated conformers (gas phase, atoms numbered as in the SMILES, hydrogens last, ±0.1 kcal/mol)

**CCO[C@]1(/N=C\c2ccc3nnccc3c2)CCO1**

{"conformer": "1", "shape": "C1-C2-O3-C4 -166°; C2-O3-C4-N5 -57°; O3-C4-N5-C6 -88°; N5-C6-C7-C8 -141°", "relative_energy_kcal_per_mol": 0.00}
{"conformer": "2", "shape": "C1-C2-O3-C4 -168°; C2-O3-C4-N5 -58°; O3-C4-N5-C6 -89°; N5-C6-C7-C8 39°", "relative_energy_kcal_per_mol": 0.54}
{"conformer": "3", "shape": "C1-C2-O3-C4 108°; C2-O3-C4-N5 -59°; O3-C4-N5-C6 -90°; N5-C6-C7-C8 -142°", "relative_energy_kcal_per_mol": 0.86}
{"conformer": "4", "shape": "C1-C2-O3-C4 163°; C2-O3-C4-N5 -178°; O3-C4-N5-C6 49°; N5-C6-C7-C8 -142°", "relative_energy_kcal_per_mol": 1.56}
{"conformer": "5", "shape": "C1-C2-O3-C4 174°; C2-O3-C4-N5 178°; O3-C4-N5-C6 91°; N5-C6-C7-C8 143°", "relative_energy_kcal_per_mol": 1.73}

**CC(=O)NCOC(=O)c1ncccn1**

{"conformer": "1", "shape": "C1-C2-N4-C5 176°; C2-N4-C5-O6 -95°; N4-C5-O6-C7 -69°; C5-O6-C7-O8 2°; O6-C7-C9-N10 175°", "relative_energy_kcal_per_mol": 0.00}
{"conformer": "2", "shape": "C1-C2-N4-C5 -13°; C2-N4-C5-O6 -73°; N4-C5-O6-C7 -71°; C5-O6-C7-O8 -3°; O6-C7-C9-N10 164°", "relative_energy_kcal_per_mol": 1.49}
{"conformer": "3", "shape": "C1-C2-N4-C5 175°; C2-N4-C5-O6 -87°; N4-C5-O6-C7 -178°; C5-O6-C7-O8 1°; O6-C7-C9-N10 -7°", "relative_energy_kcal_per_mol": 2.57}
{"conformer": "4", "shape": "C1-C2-N4-C5 -14°; C2-N4-C5-O6 -74°; N4-C5-O6-C7 180°; C5-O6-C7-O8 0°; O6-C7-C9-N10 -178°", "relative_energy_kcal_per_mol": 3.28}

**FC(F)(F)Oc1nccc(Cl)n1**

{"conformer": "1", "shape": "F1-C2-O5-C6 -62°; C2-O5-C6-N7 1°", "relative_energy_kcal_per_mol": 0.00}
{"conformer": "2", "shape": "F1-C2-O5-C6 62°; C2-O5-C6-N7 -180°", "relative_energy_kcal_per_mol": 0.14}

**CS[C@H](C)C#N**

{"conformer": "1", "shape": "C1-S2-C3-C4 180°", "relative_energy_kcal_per_mol": 0.00}
{"conformer": "2", "shape": "C1-S2-C3-C4 69°", "relative_energy_kcal_per_mol": 0.31}
{"conformer": "3", "shape": "C1-S2-C3-C4 -73°", "relative_energy_kcal_per_mol": 2.10}

**COC[C@](N)(O)Cl**

{"conformer": "1", "shape": "C1-O2-C3-C4 -178°; O2-C3-C4-N5 171°; C3-C4-N5-H13 -169°; C3-C4-O6-H15 -45°; hydrogen bond O6-H···O2 2.17 Å", "relative_energy_kcal_per_mol": 0.00}
{"conformer": "2", "shape": "C1-O2-C3-C4 93°; O2-C3-C4-N5 52°; C3-C4-N5-H13 76°; C3-C4-O6-H15 163°", "relative_energy_kcal_per_mol": 0.65}
{"conformer": "3", "shape": "C1-O2-C3-C4 -180°; O2-C3-C4-N5 170°; C3-C4-N5-H13 -77°; C3-C4-O6-H15 -42°; hydrogen bond O6-H···O2 2.11 Å", "relative_energy_kcal_per_mol": 0.73}
{"conformer": "4", "shape": "C1-O2-C3-C4 175°; O2-C3-C4-N5 51°; C3-C4-N5-H13 74°; C3-C4-O6-H15 163°", "relative_energy_kcal_per_mol": 1.16}
{"conformer": "5", "shape": "C1-O2-C3-C4 -176°; O2-C3-C4-N5 -50°; C3-C4-N5-H13 64°; C3-C4-O6-H15 173°", "relative_energy_kcal_per_mol": 1.75}

**O=C(C[C@H]1CO1)OCOc1ccccc1**

{"conformer": "1", "shape": "O1-C2-C3-C4 -21°; C2-C3-C4-C5 -152°; O1-C2-O7-C8 -5°; C2-O7-C8-O9 -81°; O7-C8-O9-C10 -74°", "relative_energy_kcal_per_mol": 0.00}
{"conformer": "2", "shape": "O1-C2-C3-C4 -28°; C2-C3-C4-C5 -150°; O1-C2-O7-C8 -4°; C2-O7-C8-O9 -84°; O7-C8-O9-C10 -76°", "relative_energy_kcal_per_mol": 0.03}
{"conformer": "3", "shape": "O1-C2-C3-C4 -130°; C2-C3-C4-C5 92°; O1-C2-O7-C8 -6°; C2-O7-C8-O9 -85°; O7-C8-O9-C10 -74°", "relative_energy_kcal_per_mol": 0.66}
{"conformer": "4", "shape": "O1-C2-C3-C4 -35°; C2-C3-C4-C5 -149°; O1-C2-O7-C8 0°; C2-O7-C8-O9 179°; O7-C8-O9-C10 -78°", "relative_energy_kcal_per_mol": 0.80}
{"conformer": "5", "shape": "O1-C2-C3-C4 -34°; C2-C3-C4-C5 -149°; O1-C2-O7-C8 0°; C2-O7-C8-O9 -179°; O7-C8-O9-C10 -78°", "relative_energy_kcal_per_mol": 0.80}